Electron affinities of radicals (computed, isolated molecules, 298.15 K, ±0.5 kcal/mol)

radical: anion, electron affinity (kcal/mol)
[O]C(=O)N1CCCOC1: O=C([O-])N1CCCOC1, 80.4
CO[CH]C(=O)OCO: CO[CH-]C(=O)OCO, 39.5
CC(C)(C)CC([NH])CC(C)(C)C: CC(C)(C)CC([NH-])CC(C)(C)C, 23.5